## Calculated conformers (isolated molecules, atoms numbered as in the SMILES, hydrogens last, ±0.1 kcal/mol)

### C[S@](=O)[C@@H]1NC(=O)[C@@H]1C(N)=O

conformer: shape | ΔE (kcal/mol)
- 1: C1-S2-C4-N5 59°; C6-C8-C9-N10 37°; C8-C9-N10-H18 178°; hydrogen bond N10-H···O7 2.24 Å | 0.00
- 2: C1-S2-C4-N5 -178°; C6-C8-C9-N10 23°; C8-C9-N10-H18 -13°; hydrogen bond N10-H···O7 2.21 Å | 0.14

### COC(=O)CNC(=O)c1cccc(C2CC2)c1

- 1: C1-O2-C3-O4 0°; O2-C3-C5-N6 177°; C3-C5-N6-C7 174°; C5-N6-C7-O8 2°; N6-C7-C9-C10 -18° | 0.00
- 2: C1-O2-C3-O4 0°; O2-C3-C5-N6 -177°; C3-C5-N6-C7 -173°; C5-N6-C7-O8 -3°; N6-C7-C9-C10 -165° | 1.25
- 3: C1-O2-C3-O4 0°; O2-C3-C5-N6 -169°; C3-C5-N6-C7 81°; C5-N6-C7-O8 11°; N6-C7-C9-C10 161° | 1.54
- 4: C1-O2-C3-O4 1°; O2-C3-C5-N6 168°; C3-C5-N6-C7 -79°; C5-N6-C7-O8 -11°; N6-C7-C9-C10 -163° | 2.38
- 5: C1-O2-C3-O4 0°; O2-C3-C5-N6 6°; C3-C5-N6-C7 -175°; C5-N6-C7-O8 -3°; N6-C7-C9-C10 19° | 2.53

### COC(=O)c1nccc(OCC2CCCC2)n1

- 1: C1-O2-C3-O4 0°; O2-C3-C5-N6 5°; C8-C9-O10-C11 179°; C9-O10-C11-C12 180°; O10-C11-C12-C13 67° | 0.00
- 2: C1-O2-C3-O4 0°; O2-C3-C5-N6 -7°; C8-C9-O10-C11 -178°; C9-O10-C11-C12 80°; O10-C11-C12-C13 176° | 0.04
- 3: C1-O2-C3-O4 0°; O2-C3-C5-N6 1°; C8-C9-O10-C11 -180°; C9-O10-C11-C12 -179°; O10-C11-C12-C13 64° | 0.19
- 4: C1-O2-C3-O4 0°; O2-C3-C5-N6 5°; C8-C9-O10-C11 179°; C9-O10-C11-C12 -81°; O10-C11-C12-C13 -171° | 0.54
- 5: C1-O2-C3-O4 0°; O2-C3-C5-N6 -178°; C8-C9-O10-C11 -180°; C9-O10-C11-C12 179°; O10-C11-C12-C13 -179° | 0.57

### CC1=CCC[C@H]1c1ccc(N)cc1

- 1: C5-C6-C7-C8 -114°; C9-C10-N11-H25 -155° | 0.00
- 2: C5-C6-C7-C8 -116°; C9-C10-N11-H25 -155° | 0.22